**Calculated isomers (isolated molecules, 298.15 K)**

C7H15BSi (±0.018 eV)

isomer,relative enthalpy (eV)
CC#CBC[Si](C)(C)C,0.000
CC#CCB[Si](C)(C)C,1.369

C9H11NO2 (±0.02 eV)

isomer,relative enthalpy (eV)
C[C@H](C(=O)O)c1ccc(N)cc1,0.000
O=CC[C@H](O)Cc1ccncc1,1.228
O=C[C@H](CO)Cc1ccncc1,1.364
O=CC[C@H](CO)c1ccncc1,1.419
N#CC[C@H](CO)Cc1ccco1,1.739

C10H16N2O3 (±0.011 eV)

isomer,relative enthalpy (eV)
NC(=O)[C@H]1CC[C@H]2CNC[C@H]2[C@@H]1C(=O)O,0.000
NC(=O)[C@H]1CC[C@H]2CNC[C@@H]2[C@H]1C(=O)O,0.115
NC(=O)[C@H]1CC[C@H]2CNC[C@H]2[C@H]1C(=O)O,0.148
NC(=O)[C@H]1CC[C@H]2CNC[C@@H]2[C@@H]1C(=O)O,0.169

C11H8FNO2 (±0.011 eV)

isomer,relative enthalpy (eV)
N#CCC(=O)/C=C(\O)c1ccc(F)cc1,0.000
N#CCC(=O)/C=C(/O)c1ccc(F)cc1,0.596